Conformers, calculated (isolated molecules, atoms numbered as in the SMILES, hydrogens last, from a machine-learned potential, ±0.004 eV):

**CC[C@H]1CCC[C@@H](Cl)CO1**

conformer	shape	energy above the lowest (eV)
1	C1-C2-C3-C4 174°	0.000
2	C1-C2-C3-C4 62°	0.033
3	C1-C2-C3-C4 -66°	0.045
4	C1-C2-C3-C4 59°	0.046
5	C1-C2-C3-C4 180°	0.093

**CC(=O)c1cccc(N[C@H]2CCNN2)n1**

conformer	shape	energy above the lowest (eV)
1	C1-C2-C4-C5 178°; C7-C8-N9-C10 168°; C8-N9-C10-C11 76°	0.000
2	C1-C2-C4-C5 -177°; C7-C8-N9-C10 -162°; C8-N9-C10-C11 171°	0.083
3	C1-C2-C4-C5 178°; C7-C8-N9-C10 167°; C8-N9-C10-C11 180°	0.145
4	C1-C2-C4-C5 -179°; C7-C8-N9-C10 -20°; C8-N9-C10-C11 179°	0.195
5	C1-C2-C4-C5 180°; C7-C8-N9-C10 166°; C8-N9-C10-C11 79°	0.235